Isomers, calculated (gas phase, 298.15 K)

C8H16FNO2 (±0.02 eV):

{"isomer": "COC[C@@H](F)C(=O)NCC(C)C", "enthalpy_above_the_lowest_of_these_ev": 0.627}
{"isomer": "CC(=O)OCC[C@@H](CF)N(C)C", "enthalpy_above_the_lowest_of_these_ev": 0.912}
{"isomer": "CC(C)(C)C[C@@H](O)C(=O)NCF", "enthalpy_above_the_lowest_of_these_ev": 0.000}
{"isomer": "C[C@@H](CN(C)C)OC(=O)CCF", "enthalpy_above_the_lowest_of_these_ev": 0.810}

C8H13F3 (±0.009 eV):

{"isomer": "C[C@@H]1CCC[C@@H](C(F)(F)F)C1", "enthalpy_above_the_lowest_of_these_ev": 0.080}
{"isomer": "C[C@@H]1CCC[C@H](C(F)(F)F)C1", "enthalpy_above_the_lowest_of_these_ev": 0.000}

C9H14F3NO4 (±0.012 eV):

{"isomer": "NC(=O)[C@@H]1OCC[C@@H](OC(F)(F)F)[C@H]1CCO", "enthalpy_above_the_lowest_of_these_ev": 0.124}
{"isomer": "NC(=O)[C@@H]1OCC[C@H](OC(F)(F)F)[C@@H]1CCO", "enthalpy_above_the_lowest_of_these_ev": 0.182}
{"isomer": "NC(=O)[C@@H]1OCC[C@@H](OC(F)(F)F)[C@@H]1CCO", "enthalpy_above_the_lowest_of_these_ev": 0.026}
{"isomer": "NC(=O)[C@@H]1OCC[C@H](OC(F)(F)F)[C@H]1CCO", "enthalpy_above_the_lowest_of_these_ev": 0.000}

C6H17NOSi2 (±0.02 eV):

{"isomer": "C[Si](C)(C)CC(=O)NC[SiH3]", "enthalpy_above_the_lowest_of_these_ev": 1.436}
{"isomer": "CC(=O)NC[SiH2][Si](C)(C)C", "enthalpy_above_the_lowest_of_these_ev": 1.523}
{"isomer": "CC(=O)N[SiH2]C[Si](C)(C)C", "enthalpy_above_the_lowest_of_these_ev": 0.000}

C11H15NSi (±0.02 eV):

{"isomer": "C[Si](C)(C)[C@@H]1C=C1c1ccncc1", "enthalpy_above_the_lowest_of_these_ev": 0.999}
{"isomer": "Nc1ccc([C@@H]2CCC=C2[SiH3])cc1", "enthalpy_above_the_lowest_of_these_ev": 0.000}
{"isomer": "C[Si](C)(C)C1=C[C@@H]1c1ccncc1", "enthalpy_above_the_lowest_of_these_ev": 0.694}

C8H10O2S (±0.009 eV):

{"isomer": "C#C[C@@H]1C[C@@H]1/C=C\\S(C)(=O)=O", "enthalpy_above_the_lowest_of_these_ev": 0.091}
{"isomer": "C#C[C@@H]1C[C@H]1/C=C/S(C)(=O)=O", "enthalpy_above_the_lowest_of_these_ev": 0.000}
{"isomer": "C#C[C@@H]1C[C@@H]1/C=C/S(C)(=O)=O", "enthalpy_above_the_lowest_of_these_ev": 0.009}
{"isomer": "C#C[C@@H]1C[C@H]1/C=C\\S(C)(=O)=O", "enthalpy_above_the_lowest_of_these_ev": 0.098}

C17H18O2S2 (±0.013 eV):

{"isomer": "Cc1ccc(SCc2ccccc2)c(/C=C\\S(C)(=O)=O)c1", "enthalpy_above_the_lowest_of_these_ev": 0.204}
{"isomer": "Cc1ccc(SCc2ccccc2)c(/C=C/S(C)(=O)=O)c1", "enthalpy_above_the_lowest_of_these_ev": 0.000}

C8H9FO2 (±0.02 eV):

{"isomer": "COc1c(O)ccc(F)c1C", "enthalpy_above_the_lowest_of_these_ev": 0.000}
{"isomer": "COc1cccc(F)c1CO", "enthalpy_above_the_lowest_of_these_ev": 0.199}
{"isomer": "COCc1cc(F)ccc1O", "enthalpy_above_the_lowest_of_these_ev": 0.060}
{"isomer": "CCOc1c(O)cccc1F", "enthalpy_above_the_lowest_of_these_ev": 0.016}